A distorted molecule: calculated positions (Å) and forces (kJ/mol/Å, ±0.9); atoms in the order of the SMILES, hydrogens last

**COOCCCCl**

Energy above the relaxed shape: 19.2 kJ/mol

{"atoms": ["C", "O", "O", "C", "C", "C", "Cl", "H", "H", "H", "H", "H", "H", "H", "H", "H"],
 "positions": [[1.366, -2.098, -1.118], [0.549, -1.451, -0.163], [-0.117, -0.369, -0.972], [-1.183, 0.066, -0.196], [-0.811, 0.745, 1.118], [0.13, 1.899, 0.858], [-0.65, 3.226, -0.072], [1.892, -2.859, -0.545], [0.724, -2.548, -1.889], [2.065, -1.425, -1.54], [-1.859, -0.78, 0.007], [-1.728, 0.689, -0.884], [-0.244, 0.026, 1.741], [-1.658, 1.034, 1.63], [0.457, 2.354, 1.807], [1.012, 1.543, 0.272]],
 "forces": [[-106.2, -77.6, 39.3], [-26.7, 64.6, -35.5], [101.6, -63.3, 22.2], [-112.6, -88.5, 67.3], [237.9, -84.2, -150.5], [77.4, 12.6, 29.1], [7.0, -18.5, 4.8], [-4.3, -7.5, -8.1], [37.6, 4.9, 13.5], [67.0, 70.4, -49.5], [22.8, 6.2, 5.4], [-9.8, 65.5, -9.5], [-34.8, 23.4, -26.3], [-180.8, 66.5, 101.6], [-2.5, -17.7, -50.1], [-73.6, 43.0, 46.4]]}